Heats of reaction (calculated, gas phase, 298.15 K, ±3 kJ/mol):

reaction	type	ΔH (kJ/mol)	Gibbs energy of reaction (kJ/mol)	log10 K
Cn1cnc2c1CCO2 + chlorine (ClCl) → Cn1cnc2c1CC(Cl)O2 + hydrogen chloride (Cl)	chlorination of a saturated carbon	-133	-131	22.9
Cn1cnc2c1CCO2 + chlorine (ClCl) → Cn1c(Cl)nc2c1CCO2 + hydrogen chloride (Cl)	chlorination of the aromatic ring	-115	-114	19.9
Cn1cnc2c1CCO2 + chlorine (ClCl) → Cn1cnc2c1C(Cl)CO2 + hydrogen chloride (Cl)	chlorination of a saturated carbon	-133	-131	22.9